Reaction thermochemistry (calculated, isolated molecules, 298.15 K, ±0.7 kcal/mol):

| reaction | type | heat of reaction (kcal/mol) | Gibbs energy of reaction (kcal/mol) |
| --- | --- | --- | --- |
| O=C(O)CCC(=O)OC(=O)CBr + hydrogen chloride, Cl ⇌ O=C(O)CCC(=O)OC(=O)CCl + hydrogen bromide, Br | exchange of bromine for chlorine | 1.8 | 2.2 |
| O=C(O)CCC(=O)OC(=O)CBr + chlorine, ClCl ⇌ O=C(O)CCC(=O)OC(=O)C(Cl)Br + hydrogen chloride, Cl | chlorination of a saturated carbon | -22.3 | -21.4 |
| O=C(O)CCC(=O)OC(=O)CBr + methane, C ⇌ bromoethane, CCBr + O=COC(=O)CCC(=O)O | exchange of groups with methane | 2.0 | -0.4 |
| O=C(O)CCC(=O)OC(=O)CBr + methylamine, CN ⇌ CNC(=O)CCC(=O)OC(=O)CBr + water, O | condensation of the acid with methylamine | -8.0 | -6.7 |
| O=CCC(=O)OC(=O)C[SiH3] + hydroxylamine, NO ⇌ O=C(C[SiH3])OC(=O)CC=NO + water, O | oxime formation | -13.5 | -12.3 |
| O=CCC(=O)OC(=O)C[SiH3] + water, O ⇌ O=C(O)C[SiH3] + O=CCC(=O)O | hydrolysis of the C(=O)-O bond | -9.5 | -11.2 |
| O=CCC(=O)OC(=O)C[SiH3] + methylamine, CN ⇌ CN=CCC(=O)OC(=O)C[SiH3] + water, O | imine formation with methylamine | -6.5 | -4.6 |
| O=CCC(=O)OC(=O)C[SiH3] + methane, C ⇌ CC[SiH3] + O=CCC(=O)OC=O | exchange of groups with methane | 10.0 | 7.5 |
| O=CCC(=O)OC(=O)Cc1ccc([N+](=O)[O-])cc1 + chlorine, ClCl ⇌ O=CC(Cl)C(=O)OC(=O)Cc1ccc([N+](=O)[O-])cc1 + hydrogen chloride, Cl | chlorination of a saturated carbon | -21.5 | -20.9 |
| O=CCC(=O)OC(=O)Cc1ccc([N+](=O)[O-])cc1 + hydrogen, [H][H] ⇌ O=C(CCO)OC(=O)Cc1ccc([N+](=O)[O-])cc1 | hydrogenation of the C=O bond | -20.3 | -11.5 |
| O=CCC(=O)OC(=O)Cc1ccc([N+](=O)[O-])cc1 + nitric acid, O[N+](=O)[O-] ⇌ O=CCC(=O)OC(=O)Cc1ccc([N+](=O)[O-])cc1[N+](=O)[O-] + water, O | nitration of the aromatic ring with nitric acid | -24.0 | -21.9 |
| O=CCC(=O)OC(=O)Cc1ccc([N+](=O)[O-])cc1 + methanol, CO ⇌ COC(O)CC(=O)OC(=O)Cc1ccc([N+](=O)[O-])cc1 | addition of methanol to the carbonyl group | -12.8 | 0.0 |